## Calculated conformers of C[Si](C)(C)[C@@H]1CC[C@@H](Br)C1=O (gas phase, atoms numbered as in the SMILES, hydrogens last, ±0.004 eV)

conformer: shape | ΔE (eV)
1: C1-Si2-C5-C6 61° | 0.000
2: C1-Si2-C5-C6 -49° | 0.049